**Calculated geometry (gas phase, Å, at the energy minimum)**

21
C6H9NO5
H -1.864 0.361 0.730
O 2.461 1.692 -0.805
C 0.851 -0.181 1.796
N -1.385 0.395 -0.152
H -2.744 -2.348 -0.784
H -3.541 -0.936 -0.061
H -3.553 -1.180 -1.819
C -2.964 -1.290 -0.912
C 2.416 0.628 -0.005
O 3.415 0.087 0.414
C 1.017 0.153 0.307
H 2.631 -0.809 1.783
C -0.107 1.066 -0.182
O -0.160 0.082 2.390
H 0.094 1.359 -1.207
C -1.667 -0.546 -1.093
H 3.395 1.890 -0.955
H -0.167 1.956 0.438
H 0.928 -0.798 -0.232
O 1.861 -0.820 2.381
O -0.915 -0.762 -2.030
SMILES: CC(=O)NCC(C(=O)O)C(=O)O

30
C12H8N8O2
C 0.025 0.822 -3.951
H -0.464 0.971 5.044
C -0.565 -3.352 1.828
H 1.664 -1.277 -0.484
N -0.154 2.245 -1.469
C 1.411 -0.627 0.348
C 0.765 0.608 -0.189
N 0.191 -2.639 0.975
C 0.095 -0.886 2.525
C 0.440 0.999 -1.473
C -0.185 2.596 -0.211
N -0.965 -1.020 4.447
H -0.414 1.795 -6.861
H -1.508 -1.339 5.230
N 0.265 0.338 3.161
C -0.380 0.206 4.291
H 2.335 -0.352 0.865
H 0.403 1.629 1.613
H -0.581 3.519 0.174
C -0.487 1.480 -5.835
N -1.635 1.444 -5.223
N -1.035 -2.980 3.018
C -0.675 -1.740 3.317
N 0.362 1.644 0.599
O 1.388 -0.709 -2.811
O -1.296 1.005 -3.940
C 0.689 0.279 -2.714
C 0.538 -1.395 1.303
N 0.592 1.088 -5.083
H -0.818 -4.352 1.506
SMILES: O=C(c1ncno1)c1nc[nH]c1Cc1ncnc2[nH]cnc12

21
C8H9NO2S
H 2.853 -1.793 -2.195
H -0.251 2.602 -2.468
S 0.410 1.928 -0.310
H -0.216 -2.322 2.043
O 0.438 -1.164 -1.538
C 2.812 -1.390 -1.190
H -2.136 2.058 1.116
C -0.461 0.776 0.709
C -2.320 0.156 2.098
H -3.272 0.387 2.555
C -0.687 1.913 -1.749
N -1.810 -1.048 2.376
C 0.060 -0.481 0.996
H -1.681 2.259 -1.478
H 3.279 -2.069 -0.481
C -1.689 1.089 1.288
C -0.637 -1.349 1.825
H -0.725 0.912 -2.168
C 1.388 -1.143 -0.809
H 3.347 -0.442 -1.149
O 1.299 -0.878 0.529
SMILES: CSc1ccncc1OC(C)=O

14
C4H7NO2
C 1.021 0.451 1.592
C 0.149 0.174 0.384
H -0.122 -0.195 -2.317
O 0.722 1.247 2.440
O 2.141 -0.268 1.624
H -1.194 1.424 -0.706
H -1.980 0.239 0.327
C -0.163 -1.023 -1.608
C -1.136 0.926 0.261
N 0.611 -0.698 -0.422
H 2.114 -0.818 0.819
H -1.210 -1.213 -1.369
H 0.259 -1.903 -2.082
H -1.213 1.658 1.057
SMILES: C/N=C(\C)C(=O)O

26
C7H8BClN4O5
O -4.796 -3.292 -0.789
H -6.056 -3.375 -2.961
H -3.455 -2.696 0.334
H 5.690 3.218 2.517
C 4.257 2.604 1.225
B -2.614 -1.564 -0.919
N 1.242 0.486 1.429
H 2.613 2.123 -1.043
H 0.553 -0.107 1.861
N -5.257 -2.774 -2.946
N -0.722 -0.360 -0.318
C 0.192 0.403 -0.787
C 2.316 1.049 2.035
O -1.643 -0.684 -1.325
C 1.231 0.854 0.104
O -2.689 -2.099 0.305
C -4.542 -2.684 -1.810
H 4.495 2.191 3.246
O 4.703 3.189 0.253
Cl 2.580 0.754 3.695
O -3.510 -1.828 -1.962
N 4.858 2.662 2.440
H -4.995 -2.240 -3.750
H 0.204 0.717 -1.825
C 3.025 1.794 1.111
C 2.320 1.660 -0.117
SMILES: NC(=O)OB(O)O/N=C/c1cc(C(N)=O)c(Cl)[nH]1

26
C7H8BClN4O5
O 1.166 -1.075 1.334
O -2.267 2.572 -3.379
N -1.807 0.758 -4.654
H -0.415 1.820 4.856
C -0.170 -0.300 -2.444
C -1.776 1.464 -3.477
H -1.716 -0.241 -4.628
H 0.158 -0.813 -3.333
C 1.207 -1.607 -0.805
C 0.271 -0.578 -1.161
H -0.220 0.364 0.700
C -1.062 0.794 -2.375
H 0.740 0.718 5.555
Cl -2.038 2.343 -0.258
C 0.353 0.464 3.564
N 1.696 -1.931 0.339
H 2.760 -2.785 2.053
H 1.573 -2.221 -1.618
H -2.408 1.140 -5.363
N -0.340 0.319 -0.310
C -1.130 1.139 -1.030
O 1.243 -0.554 3.648
N 0.226 1.057 4.766
B 1.660 -1.337 2.585
O 2.543 -2.311 2.864
O -0.246 0.802 2.569
SMILES: NC(=O)OB(O)O/N=C\c1cc(C(N)=O)c(Cl)[nH]1